**Conformers, computed (isolated molecules, atoms numbered as in the SMILES, hydrogens last, ±0.1 kcal/mol)**

CC(=O)OC[P@H]CC(=O)O

conformer: shape | energy above the lowest (kcal/mol)
1: C1-C2-O4-C5 174°; C2-O4-C5-P6 -154°; O4-C5-P6-C7 56°; C5-P6-C7-C8 -54°; P6-C7-C8-O9 113° | 0.00
2: C1-C2-O4-C5 -178°; C2-O4-C5-P6 -99°; O4-C5-P6-C7 57°; C5-P6-C7-C8 72°; P6-C7-C8-O9 6° | 0.71
3: C1-C2-O4-C5 -173°; C2-O4-C5-P6 156°; O4-C5-P6-C7 -68°; C5-P6-C7-C8 -44°; P6-C7-C8-O9 -79° | 1.02
4: C1-C2-O4-C5 171°; C2-O4-C5-P6 -152°; O4-C5-P6-C7 44°; C5-P6-C7-C8 60°; P6-C7-C8-O9 -99° | 1.06
5: C1-C2-O4-C5 -172°; C2-O4-C5-P6 159°; O4-C5-P6-C7 -76°; C5-P6-C7-C8 72°; P6-C7-C8-O9 -111° | 2.13

C[C@H](CN(C)C)OC(=O)Cc1ccc(C#N)cc1

1: C1-C2-C3-N4 -179°; C2-C3-N4-C5 -74°; C1-C2-O7-C8 -143°; C2-O7-C8-O9 10°; O7-C8-C10-C11 52° | 0.00
2: C1-C2-C3-N4 -177°; C2-C3-N4-C5 164°; C1-C2-O7-C8 -143°; C2-O7-C8-O9 11°; O7-C8-C10-C11 -173° | 0.81
3: C1-C2-C3-N4 75°; C2-C3-N4-C5 -156°; C1-C2-O7-C8 -157°; C2-O7-C8-O9 5°; O7-C8-C10-C11 83° | 1.14
4: C1-C2-C3-N4 74°; C2-C3-N4-C5 82°; C1-C2-O7-C8 -154°; C2-O7-C8-O9 -2°; O7-C8-C10-C11 -87° | 1.48
5: C1-C2-C3-N4 -44°; C2-C3-N4-C5 -72°; C1-C2-O7-C8 -89°; C2-O7-C8-O9 1°; O7-C8-C10-C11 47° | 2.26

O=C(/C=C/C(O)O)CO

1: O1-C2-C3-C4 1°; C3-C4-C5-O6 -125°; C4-C5-O6-H13 55°; C4-C5-O7-H14 -180°; O1-C2-C8-O9 0°; hydrogen bond O9-H···O1 2.02 Å | 0.00
2: O1-C2-C3-C4 -178°; C3-C4-C5-O6 -124°; C4-C5-O6-H13 59°; C4-C5-O7-H14 178°; O1-C2-C8-O9 0°; hydrogen bond O9-H···O1 1.99 Å | 0.50
3: O1-C2-C3-C4 3°; C3-C4-C5-O6 -137°; C4-C5-O6-H13 -175°; C4-C5-O7-H14 -62°; O1-C2-C8-O9 0°; hydrogen bond O9-H···O1 2.02 Å | 0.56
4: O1-C2-C3-C4 -3°; C3-C4-C5-O6 -110°; C4-C5-O6-H13 -58°; C4-C5-O7-H14 -179°; O1-C2-C8-O9 0°; hydrogen bond O9-H···O1 2.03 Å | 1.27
5: O1-C2-C3-C4 -179°; C3-C4-C5-O6 -135°; C4-C5-O6-H13 -173°; C4-C5-O7-H14 154°; O1-C2-C8-O9 0°; hydrogen bond O9-H···O1 1.99 Å | 3.40

O=C(/C=C\C(O)O)CO

1: O1-C2-C3-C4 15°; C3-C4-C5-O6 169°; C4-C5-O6-H13 172°; C4-C5-O7-H14 77°; O1-C2-C8-O9 0°; hydrogen bond O7-H···O1 2.05 Å; hydrogen bond O9-H···O1 2.03 Å | 0.00
2: O1-C2-C3-C4 -25°; C3-C4-C5-O6 -65°; C4-C5-O6-H13 178°; C4-C5-O7-H14 -57°; O1-C2-C8-O9 1°; hydrogen bond O7-H···O1 1.83 Å; hydrogen bond O9-H···O1 2.03 Å | 0.48
3: O1-C2-C3-C4 1°; C3-C4-C5-O6 -109°; C4-C5-O6-H13 -60°; C4-C5-O7-H14 -174°; O1-C2-C8-O9 0°; hydrogen bond O9-H···O1 2.01 Å | 1.89

NCNc1nn[nH]n1

1: H9-N1-C2-N3 -64°; N1-C2-N3-C4 77°; C2-N3-C4-N5 162° | 0.00
2: H9-N1-C2-N3 -54°; N1-C2-N3-C4 -76°; C2-N3-C4-N5 21° | 0.08
3: H9-N1-C2-N3 -162°; N1-C2-N3-C4 -66°; C2-N3-C4-N5 -18° | 0.71
4: H9-N1-C2-N3 79°; N1-C2-N3-C4 -67°; C2-N3-C4-N5 165° | 0.97
5: H9-N1-C2-N3 67°; N1-C2-N3-C4 173°; C2-N3-C4-N5 160° | 1.65

CC(C)[C@H]1N[C@H]1S(C)(=O)=O

1: C1-C2-C4-N5 -161°; N5-C6-S7-C8 -96° | 0.00
2: C1-C2-C4-N5 -152°; N5-C6-S7-C8 -66° | 0.84
3: C1-C2-C4-N5 -174°; N5-C6-S7-C8 140°; hydrogen bond N5-H···O10 2.30 Å | 1.41